Calculated conformers (isolated molecules, atoms numbered as in the SMILES, hydrogens last, ±0.004 eV)

**CCOCN(C)[C@H]1CC[C@H]2CC[C@H]3NCN(C)[C@@H]3C[C@@]2(C(F)F)N1**

{"conformer": "1", "shape": "C1-C2-O3-C4 -72°; C2-O3-C4-N5 -167°; O3-C4-N5-C6 -68°; C4-N5-C7-C8 154°; C19-C20-C21-F22 174°; N5 on C7 equatorial; C11 on C10 axial; C19 on C20 equatorial; C21 on C20 axial; hydrogen bond N24-H···O3 2.17 Å", "energy_above_the_lowest_ev": 0.000}
{"conformer": "2", "shape": "C1-C2-O3-C4 178°; C2-O3-C4-N5 70°; O3-C4-N5-C6 77°; C4-N5-C7-C8 -54°; C19-C20-C21-F22 175°; N5 on C7 equatorial; C11 on C10 axial; C19 on C20 equatorial; C21 on C20 axial", "energy_above_the_lowest_ev": 0.041}
{"conformer": "3", "shape": "C1-C2-O3-C4 179°; C2-O3-C4-N5 -179°; O3-C4-N5-C6 -67°; C4-N5-C7-C8 160°; C19-C20-C21-F22 61°; hydrogen bond N24-H···O3 2.19 Å", "energy_above_the_lowest_ev": 0.158}
{"conformer": "4", "shape": "C1-C2-O3-C4 68°; C2-O3-C4-N5 64°; O3-C4-N5-C6 73°; C4-N5-C7-C8 -53°; C19-C20-C21-F22 -172°", "energy_above_the_lowest_ev": 0.188}
{"conformer": "5", "shape": "C1-C2-O3-C4 178°; C2-O3-C4-N5 -179°; O3-C4-N5-C6 69°; C4-N5-C7-C8 96°; C19-C20-C21-F22 45°; N5 on C7 equatorial; C11 on C10 axial; C19 on C20 equatorial; C21 on C20 axial", "energy_above_the_lowest_ev": 0.219}

**N=C(CB(O)O)c1ccc(N)cc1**

{"conformer": "1", "shape": "N1-C2-C3-B4 -20°; C2-C3-B4-O5 13°; C3-B4-O5-H17 -1°; C3-B4-O6-H18 -179°; N1-C2-C7-C8 -152°; hydrogen bond O5-H···N1 1.83 Å", "energy_above_the_lowest_ev": 0.000}
{"conformer": "2", "shape": "N1-C2-C3-B4 -18°; C2-C3-B4-O5 -169°; C3-B4-O5-H17 2°; C3-B4-O6-H18 -1°; N1-C2-C7-C8 -151°; hydrogen bond O6-H···N1 1.83 Å", "energy_above_the_lowest_ev": 0.140}
{"conformer": "3", "shape": "N1-C2-C3-B4 -106°; C2-C3-B4-O5 153°; C3-B4-O5-H17 179°; C3-B4-O6-H18 -1°; N1-C2-C7-C8 9°", "energy_above_the_lowest_ev": 0.175}